Bond strengths (calculated, gas phase, 298.15 K, some bonds left out, ±0.5 kcal/mol)

**ethyl nitrate (CCO[N+](=O)[O-])**

{"bond": "C-H", "radicals_formed": "[CH2]CO[N+](=O)[O-] + hydrogen atom ([H])", "bond_dissociation_enthalpy_kcal_per_mol": 103.0}
{"bond": "C-C", "radicals_formed": "methyl radical ([CH3]) + [CH2]O[N+](=O)[O-]", "bond_dissociation_enthalpy_kcal_per_mol": 91.2}
{"bond": "C-O", "radicals_formed": "ethyl radical ([CH2]C) + [O][N+](=O)[O-]", "bond_dissociation_enthalpy_kcal_per_mol": 83.4}
{"bond": "N-O", "radicals_formed": "CC[O] + O=[N+][O-]", "bond_dissociation_enthalpy_kcal_per_mol": 41.9}

**CN(C)CO[N+](=O)[O-]**

{"bond": "C-H", "radicals_formed": "CN(C)[CH]O[N+](=O)[O-] + hydrogen atom ([H])", "bond_dissociation_enthalpy_kcal_per_mol": 96.8}
{"bond": "C-H", "radicals_formed": "[CH2]N(C)CO[N+](=O)[O-] + hydrogen atom ([H])", "bond_dissociation_enthalpy_kcal_per_mol": 94.5}
{"bond": "C-N", "radicals_formed": "C[N]C + [CH2]O[N+](=O)[O-]", "bond_dissociation_enthalpy_kcal_per_mol": 84.1}
{"bond": "C-N", "radicals_formed": "methyl radical ([CH3]) + C[N]CO[N+](=O)[O-]", "bond_dissociation_enthalpy_kcal_per_mol": 81.6}
{"bond": "C-O", "radicals_formed": "[CH2]N(C)C + [O][N+](=O)[O-]", "bond_dissociation_enthalpy_kcal_per_mol": 78.9}
{"bond": "N-O", "radicals_formed": "CN(C)C[O] + O=[N+][O-]", "bond_dissociation_enthalpy_kcal_per_mol": 41.0}

**CP(C)CO[N+](=O)[O-]**

{"bond": "C-H", "radicals_formed": "[CH2]P(C)CO[N+](=O)[O-] + hydrogen atom ([H])", "bond_dissociation_enthalpy_kcal_per_mol": 98.6}
{"bond": "C-H", "radicals_formed": "CP(C)[CH]O[N+](=O)[O-] + hydrogen atom ([H])", "bond_dissociation_enthalpy_kcal_per_mol": 95.7}
{"bond": "C-O", "radicals_formed": "[CH2]P(C)C + [O][N+](=O)[O-]", "bond_dissociation_enthalpy_kcal_per_mol": 76.7}
{"bond": "C-P", "radicals_formed": "methyl radical ([CH3]) + C[P]CO[N+](=O)[O-]", "bond_dissociation_enthalpy_kcal_per_mol": 76.2}
{"bond": "C-P", "radicals_formed": "C[P]C + [CH2]O[N+](=O)[O-]", "bond_dissociation_enthalpy_kcal_per_mol": 72.3}
{"bond": "N-O", "radicals_formed": "CP(C)C[O] + O=[N+][O-]", "bond_dissociation_enthalpy_kcal_per_mol": 34.2}

**CS(=O)(=O)CO[N+](=O)[O-]**

{"bond": "C-H", "radicals_formed": "[CH2]S(=O)(=O)CO[N+](=O)[O-] + hydrogen atom ([H])", "bond_dissociation_enthalpy_kcal_per_mol": 105.0}
{"bond": "C-O", "radicals_formed": "[CH2]S(C)(=O)=O + [O][N+](=O)[O-]", "bond_dissociation_enthalpy_kcal_per_mol": 79.1}
{"bond": "C-S", "radicals_formed": "methyl radical ([CH3]) + O=[N+]([O-])OC[S](=O)=O", "bond_dissociation_enthalpy_kcal_per_mol": 72.7}
{"bond": "C-S", "radicals_formed": "C[S](=O)=O + [CH2]O[N+](=O)[O-]", "bond_dissociation_enthalpy_kcal_per_mol": 65.5}
{"bond": "N-O", "radicals_formed": "CS(=O)(=O)C[O] + O=[N+][O-]", "bond_dissociation_enthalpy_kcal_per_mol": 39.0}

**Cc1ccc(CO[N+](=O)[O-])cc1**

{"bond": "C-H", "radicals_formed": "Cc1c[c]c(CO[N+](=O)[O-])cc1 + hydrogen atom ([H])", "bond_dissociation_enthalpy_kcal_per_mol": 113.0}
{"bond": "C-H", "radicals_formed": "Cc1[c]cc(CO[N+](=O)[O-])cc1 + hydrogen atom ([H])", "bond_dissociation_enthalpy_kcal_per_mol": 112.8}
{"bond": "C-C", "radicals_formed": "methyl radical ([CH3]) + O=[N+]([O-])OCc1cc[c]cc1", "bond_dissociation_enthalpy_kcal_per_mol": 103.7}
{"bond": "C-C", "radicals_formed": "Cc1cc[c]cc1 + [CH2]O[N+](=O)[O-]", "bond_dissociation_enthalpy_kcal_per_mol": 103.1}
{"bond": "C-H", "radicals_formed": "[CH2]c1ccc(CO[N+](=O)[O-])cc1 + hydrogen atom ([H])", "bond_dissociation_enthalpy_kcal_per_mol": 89.6}
{"bond": "C-O", "radicals_formed": "[CH2]c1ccc(C)cc1 + [O][N+](=O)[O-]", "bond_dissociation_enthalpy_kcal_per_mol": 70.3}
{"bond": "N-O", "radicals_formed": "Cc1ccc(C[O])cc1 + O=[N+][O-]", "bond_dissociation_enthalpy_kcal_per_mol": 41.7}

**N#CCCO[N+](=O)[O-]**

{"bond": "C-C", "radicals_formed": "[C]#N + [CH2]CO[N+](=O)[O-]", "bond_dissociation_enthalpy_kcal_per_mol": 118.9}
{"bond": "C-H", "radicals_formed": "N#C[CH]CO[N+](=O)[O-] + hydrogen atom ([H])", "bond_dissociation_enthalpy_kcal_per_mol": 94.5}
{"bond": "C-O", "radicals_formed": "[CH2]CC#N + [O][N+](=O)[O-]", "bond_dissociation_enthalpy_kcal_per_mol": 81.5}
{"bond": "C-C", "radicals_formed": "[CH2]C#N + [CH2]O[N+](=O)[O-]", "bond_dissociation_enthalpy_kcal_per_mol": 81.2}
{"bond": "N-O", "radicals_formed": "N#CCC[O] + O=[N+][O-]", "bond_dissociation_enthalpy_kcal_per_mol": 39.8}

**N#CCO[N+](=O)[O-]**

{"bond": "C-C", "radicals_formed": "[C]#N + [CH2]O[N+](=O)[O-]", "bond_dissociation_enthalpy_kcal_per_mol": 112.7}
{"bond": "C-H", "radicals_formed": "N#C[CH]O[N+](=O)[O-] + hydrogen atom ([H])", "bond_dissociation_enthalpy_kcal_per_mol": 92.0}
{"bond": "C-O", "radicals_formed": "[CH2]C#N + [O][N+](=O)[O-]", "bond_dissociation_enthalpy_kcal_per_mol": 68.0}
{"bond": "N-O", "radicals_formed": "N#CC[O] + O=[N+][O-]", "bond_dissociation_enthalpy_kcal_per_mol": 39.5}

**NCO[N+](=O)[O-]**

{"bond": "N-H", "radicals_formed": "[NH]CO[N+](=O)[O-] + hydrogen atom ([H])", "bond_dissociation_enthalpy_kcal_per_mol": 105.8}
{"bond": "C-N", "radicals_formed": "amino radical ([NH2]) + [CH2]O[N+](=O)[O-]", "bond_dissociation_enthalpy_kcal_per_mol": 93.0}
{"bond": "C-O", "radicals_formed": "[CH2]N + [O][N+](=O)[O-]", "bond_dissociation_enthalpy_kcal_per_mol": 82.7}
{"bond": "N-O", "radicals_formed": "NC[O] + O=[N+][O-]", "bond_dissociation_enthalpy_kcal_per_mol": 42.5}